A relaxed molecule: calculated positions (Å); atoms in no particular order

atom x y z
H1 -0.374 -2.067 0.057
C2 0.123 2.114 -2.271
C3 0.359 -1.311 0.333
C4 1.357 1.547 -1.982
C5 1.434 0.432 -1.150
H6 2.397 -0.014 -0.932
C7 -0.953 0.455 -0.894
H8 -1.851 0.032 -0.461
H9 -0.940 -1.090 3.564
O10 0.925 0.086 2.265
O11 -1.577 -2.498 2.125
H12 1.095 0.725 1.566
H13 0.060 2.977 -2.919
C14 -0.807 -1.438 2.550
C15 0.108 -0.895 1.749
H16 -1.997 2.000 -1.946
C17 -1.034 1.563 -1.724
H18 -2.218 -2.697 2.807
H19 1.351 -1.763 0.265
H20 2.260 1.968 -2.402
C21 0.282 -0.128 -0.602

Bonds of each atom but hydrogen, with their lengths:
C2: C4 1.388, H13 1.081, C17 1.393
C3: H1 1.089, C15 1.497, H19 1.092, C21 1.510
C4: C2 1.388, C5 1.393, H20 1.081
C5: C4 1.393, H6 1.083, C21 1.393
C7: H8 1.083, C17 1.387, C21 1.397
O10: H12 0.962, C15 1.377
O11: C14 1.377, H18 0.957
C14: H9 1.080, O11 1.377, C15 1.332
C15: C3 1.497, O10 1.377, C14 1.332
C17: C2 1.393, C7 1.387, H16 1.081
C21: C3 1.510, C5 1.393, C7 1.397

Double bond: C14=C15
Aromatic bonds: C2:C4, C2:C17, C4:C5, C5:C21, C7:C17, C7:C21

SMILES: O/C=C(/O)Cc1ccccc1

Atoms in the order of the SMILES: O11, C14, C15, O10, C3, C21, C5, C4, C2, C17, C7